## Calculated isomers (isolated molecules, 298.15 K)

### C14H16OS (±0.3 kcal/mol)

isomer	relative enthalpy (kcal/mol)
Cc1ccc(/C=C/C=C\C=C\[S@](C)=O)cc1	0.0
Cc1ccc(/C=C/C=C/C=C\[S@](C)=O)cc1	1.3
Cc1ccc(\C=C/C=C/C=C/[S@](C)=O)cc1	1.4
Cc1ccc(/C=C/C=C\C=C/[S@](C)=O)cc1	3.1

### C13H15ClFN7OS (±0.3 kcal/mol)

isomer	relative enthalpy (kcal/mol)
CN(C#Cc1nnsn1)C(=O)[C@H]1[C@@H](CN)[C@H](F)[C@@H](Cl)NC[C@@H]1C#N	0.0
CN(C#Cc1nnsn1)C(=O)[C@H]1[C@H](CN)[C@H](F)[C@@H](Cl)NC[C@H]1C#N	0.3
CN(C#Cc1nnsn1)C(=O)[C@H]1[C@H](CN)[C@@H](F)[C@H](Cl)NC[C@@H]1C#N	0.5

### C12H24BNO4 (±0.3 kcal/mol)

isomer	relative enthalpy (kcal/mol)
CN[C@@]1(B(O)O)CC[C@H](OC[C@H]2CCOC2)CC1	0.0
CN[C@@]1(B(O)O)CC[C@@H](OC[C@H]2CCOC2)CC1	0.0

### C7H9FOS (±0.2 kcal/mol)

isomer	relative enthalpy (kcal/mol)
C=C/C=C(\SC)C(=O)CF	0.0
C=C/C=C(/SC)C(=O)CF	1.4

### C4H10O4Si (±0.4 kcal/mol)

isomer	relative enthalpy (kcal/mol)
CC(=O)O[SiH2]OCCO	0.0
O=C(OC[SiH3])OCCO	66.5
O=C(O)COCOC[SiH3]	75.0

### C13H14O4 (±0.7 kcal/mol)

isomer	relative enthalpy (kcal/mol)
CC(=O)O[C@H]1CC[C@H](Oc2ccccc2)C1=O	0.0
COC(=O)c1cccc(C(=O)OCC2CC2)c1	2.5
COc1ccc([C@H](O)/C=C/C(=O)C(C)=O)cc1	26.9

### C10H15F4NO (±0.3 kcal/mol)

isomer	relative enthalpy (kcal/mol)
C[C@H]1C[C@@H](C(F)F)[C@@H](CC(F)F)N(C=O)C1	0.0
C[C@H]1C[C@H](C(F)F)[C@@H](CC(F)F)N(C=O)C1	0.2
C[C@H]1C[C@H](C(F)F)[C@H](CC(F)F)N(C=O)C1	1.6
C[C@H]1C[C@@H](C(F)F)[C@H](CC(F)F)N(C=O)C1	2.1

### C7H8O5 (±0.2 kcal/mol)

isomer	relative enthalpy (kcal/mol)
COC(=O)/C(O)=C/C(=O)CC=O	0.0
COC(=O)/C(O)=C\C(=O)CC=O	9.7